**Bond dissociation enthalpies, calculated (isolated molecules, 298.15 K, ±1.9 kJ/mol)**

**C#CCCN=[N+]=[N-]**

bond: radicals formed, bond dissociation enthalpy (kJ/mol)
- C-C: [C]#C + [CH2]CN=[N+]=[N-], 525.3
- C-C: C#C[CH2] + [CH2]N=[N+]=[N-], 293.6
- C-N: C#CC[CH2] + [N]=[N+]=[N-], 304.2
- C-H: [C]#CCCN=[N+]=[N-] + [H] (hydrogen atom), 559.1
- C-H: C#C[CH]CN=[N+]=[N-] + [H] (hydrogen atom), 375.4
- C-H: C#CC[CH]N=[N+]=[N-] + [H] (hydrogen atom), 385.0

**CC1CCCC1C1CC1**

- C-C: [CH3] (methyl radical) + [CH]1CCCC1C1CC1, 363.2
- C-C: CC1[CH]CCC1 + [CH]1CC1, 400.8
- C-H: [CH2]C1CCCC1C1CC1 + [H] (hydrogen atom), 424.1
- C-H: C[C]1CCCC1C1CC1 + [H] (hydrogen atom), 399.8
- C-H: CC1[CH]CCC1C1CC1 + [H] (hydrogen atom), 404.1
- C-H: CC1C[CH]CC1C1CC1 + [H] (hydrogen atom), 402.6
- C-H: CC1CC[CH]C1C1CC1 + [H] (hydrogen atom), 409.2
- C-H: CC1CCC[C]1C1CC1 + [H] (hydrogen atom), 392.4
- C-H: CC1CCCC1[C]1CC1 + [H] (hydrogen atom), 445.0
- C-H: CC1CCCC1C1[CH]C1 + [H] (hydrogen atom), 455.3

**COC(=O)c1csnn1**

- C-O: [CH3] (methyl radical) + [O]C(=O)c1csnn1, 374.8
- C-O: C[O] (methoxy radical) + O=[C]c1csnn1, 422.3
- C-C: CO[C]=O + [c]1csnn1, 454.8
- C-H: [CH2]OC(=O)c1csnn1 + [H] (hydrogen atom), 416.4
- C-H: COC(=O)c1[c]snn1 + [H] (hydrogen atom), 502.8

**CB(C)CC1CO1**

- C-B: [CH3] (methyl radical) + C[B]CC1CO1, 435.0
- C-B: C[B]C + [CH2]C1CO1, 418.6
- C-C: [CH2]B(C)C + [CH]1CO1, 375.6
- C-H: [CH2]B(C)CC1CO1 + [H] (hydrogen atom), 402.5
- C-H: CB(C)[CH]C1CO1 + [H] (hydrogen atom), 379.2
- C-H: CB(C)C[C]1CO1 + [H] (hydrogen atom), 425.9
- C-H: CB(C)CC1[CH]O1 + [H] (hydrogen atom), 433.2

**CN(CN)C(=O)CN**

- C-N: [CH3] (methyl radical) + NC[N]C(=O)CN, 370.2
- C-N: C[N]C(=O)CN + [CH2]N, 356.4
- C-N: [CH2]N(C)C(=O)CN + [NH2] (amino radical), 337.0
- C-N: C[N]CN + NC[C]=O, 375.8
- C-C: CN([C]=O)CN + [CH2]N, 329.1
- C-N: [CH2]C(=O)N(C)CN + [NH2] (amino radical), 346.8
- C-H: [CH2]N(CN)C(=O)CN + [H] (hydrogen atom), 390.2
- C-H: CN([CH]N)C(=O)CN + [H] (hydrogen atom), 382.5
- N-H: CN(C[NH])C(=O)CN + [H] (hydrogen atom), 423.4
- C-H: CN(CN)C(=O)[CH]N + [H] (hydrogen atom), 337.2
- N-H: CN(CN)C(=O)C[NH] + [H] (hydrogen atom), 416.7

**CP(C)C1C=CNC=C1**

- C-P: [CH3] (methyl radical) + C[P]C1C=CNC=C1, 309.3
- C-P: C[P]C + [CH]1C=CNC=C1, 191.4
- C-H: [CH2]P(C)C1C=CNC=C1 + [H] (hydrogen atom), 404.5
- C-H: CP(C)[C]1C=CNC=C1 + [H] (hydrogen atom), 295.3
- C-H: CP(C)C1[C]=CNC=C1 + [H] (hydrogen atom), 475.6
- C-H: CP(C)C1C=[C]NC=C1 + [H] (hydrogen atom), 466.1
- N-H: CP(C)C1C=C[N]C=C1 + [H] (hydrogen atom), 332.3

**C#CCC1CN1C#C**

- C-C: [C]#C + C#CN1CC1[CH2], 508.6
- C-C: C#C[CH2] + C#CN1[CH]C1, 357.3
- C-N: C#CCC1C[N]1 + [C]#C, 464.7
- C-H: [C]#CCC1CN1C#C + [H] (hydrogen atom), 557.2
- C-H: C#C[CH]C1CN1C#C + [H] (hydrogen atom), 364.8
- C-H: C#CC[C]1CN1C#C + [H] (hydrogen atom), 436.3
- C-H: C#CCC1[CH]N1C#C + [H] (hydrogen atom), 440.5
- C-H: [C]#CN1CC1CC#C + [H] (hydrogen atom), 516.0

**CCC(O)C(=O)CO**

- C-C: [CH3] (methyl radical) + [CH2]C(O)C(=O)CO, 380.3
- C-C: [CH2]C (ethyl radical) + O=C([CH]O)CO, 300.7
- C-O: CC[CH]C(=O)CO + [OH] (hydroxyl radical), 368.1
- C-C: CC[CH]O + O=[C]CO, 351.8
- C-C: CCC(O)[C]=O + [CH2]O, 350.6
- C-O: [CH2]C(=O)C(O)CC + [OH] (hydroxyl radical), 372.2
- C-H: [CH2]CC(O)C(=O)CO + [H] (hydrogen atom), 424.4
- C-H: C[CH]C(O)C(=O)CO + [H] (hydrogen atom), 416.9
- C-H: CC[C](O)C(=O)CO + [H] (hydrogen atom), 327.6
- O-H: CCC([O])C(=O)CO + [H] (hydrogen atom), 449.6
- C-H: CCC(O)C(=O)[CH]O + [H] (hydrogen atom), 337.8
- O-H: CCC(O)C(=O)C[O] + [H] (hydrogen atom), 452.0